## Calculated conformers (isolated molecules, atoms numbered as in the SMILES, hydrogens last, from a machine-learned potential, ±0.004 eV)

### Fc1cccc(/C=C\CC2CC2)c1

conformer: shape | relative energy (eV)
1: C5-C6-C7-C8 -39°; C7-C8-C9-C10 -138°; C8-C9-C10-C11 -152° | 0.000
2: C5-C6-C7-C8 -141°; C7-C8-C9-C10 -110°; C8-C9-C10-C11 -153° | 0.001
3: C5-C6-C7-C8 -144°; C7-C8-C9-C10 137°; C8-C9-C10-C11 -153° | 0.003
4: C5-C6-C7-C8 -149°; C7-C8-C9-C10 -103°; C8-C9-C10-C11 -37° | 0.006
5: C5-C6-C7-C8 -85°; C7-C8-C9-C10 -108°; C8-C9-C10-C11 -151° | 0.067

### C1CC[C@H](OC[C@H]2CC[C@H]3NC[C@H]3C2)COC1

1: C3-C4-O5-C6 163°; C4-O5-C6-C7 -169°; O5-C6-C7-C8 178° | 0.000
2: C3-C4-O5-C6 86°; C4-O5-C6-C7 -172°; O5-C6-C7-C8 -59° | 0.010
3: C3-C4-O5-C6 132°; C4-O5-C6-C7 -80°; O5-C6-C7-C8 179° | 0.024
4: C3-C4-O5-C6 166°; C4-O5-C6-C7 115°; O5-C6-C7-C8 61° | 0.056
5: C3-C4-O5-C6 148°; C4-O5-C6-C7 169°; O5-C6-C7-C8 170° | 0.110

### C1CC[C@H](OC[C@H]2CC[C@@H]3NC[C@H]3C2)COC1

1: C3-C4-O5-C6 151°; C4-O5-C6-C7 177°; O5-C6-C7-C8 174°; C6 on C7 equatorial; N11 on C10 equatorial; C12 on C13 equatorial | 0.000
2: C3-C4-O5-C6 153°; C4-O5-C6-C7 -173°; O5-C6-C7-C8 61°; C6 on C7 equatorial; N11 on C10 equatorial; C12 on C13 equatorial | 0.002
3: C3-C4-O5-C6 81°; C4-O5-C6-C7 -177°; O5-C6-C7-C8 -63°; C6 on C7 equatorial; N11 on C10 equatorial; C12 on C13 equatorial | 0.011
4: C3-C4-O5-C6 146°; C4-O5-C6-C7 -82°; O5-C6-C7-C8 178°; C6 on C7 equatorial; N11 on C10 equatorial; C12 on C13 equatorial | 0.021
5: C3-C4-O5-C6 -64°; C4-O5-C6-C7 -169°; O5-C6-C7-C8 62°; C6 on C7 equatorial; N11 on C10 equatorial; C12 on C13 equatorial | 0.100